Reaction enthalpies from bond strengths, calculated (isolated molecules, 298.15 K, bond dissociation enthalpies in kJ/mol, machine-learned potential, ±3 kJ/mol)

C[Si](C)(C)c1cccc(NC(=O)O)c1 + C → CNC(=O)O + C[Si](C)(C)c1ccccc1; broken N-C in C[Si](C)(C)c1cccc(NC(=O)O)c1 466, C-H in C 438; formed N-C in CNC(=O)O 401, C-H in C[Si](C)(C)c1ccccc1 469; ΔH 904 - 870 = 34 kJ/mol